Computed conformers of O=C(O)C/C=C/C(=O)CS (gas phase, atoms numbered as in the SMILES, hydrogens last, ±0.4 kJ/mol):

| conformer | shape | ΔE (kJ/mol) |
| --- | --- | --- |
| 1 | O1-C2-O3-H11 0°; O1-C2-C4-C5 11°; C2-C4-C5-C6 130°; C5-C6-C7-O8 -178°; C6-C7-C9-S10 -81° | 0.00 |
| 2 | O1-C2-O3-H11 1°; O1-C2-C4-C5 14°; C2-C4-C5-C6 133°; C5-C6-C7-O8 -178°; C6-C7-C9-S10 176° | 1.29 |
| 3 | O1-C2-O3-H11 0°; O1-C2-C4-C5 9°; C2-C4-C5-C6 130°; C5-C6-C7-O8 0°; C6-C7-C9-S10 -67° | 1.56 |
| 4 | O1-C2-O3-H11 0°; O1-C2-C4-C5 20°; C2-C4-C5-C6 137°; C5-C6-C7-O8 -178°; C6-C7-C9-S10 83° | 2.31 |
| 5 | O1-C2-O3-H11 0°; O1-C2-C4-C5 -11°; C2-C4-C5-C6 -131°; C5-C6-C7-O8 -173°; C6-C7-C9-S10 81° | 4.15 |